Computed bond dissociation enthalpies of O=Cc1nc(C(=O)O)cs1 (isolated molecules, 298.15 K, from a machine-learned potential, ±0.02 eV):

| bond | radicals formed | bond dissociation enthalpy (eV) |
| --- | --- | --- |
| C-H | O=Cc1nc(C(=O)O)[c]s1 + [H] | 5.224 |
| O-H | [O]C(=O)c1csc(C=O)n1 + [H] | 4.821 |
| C-O | O=[C]c1csc(C=O)n1 + [OH] | 4.780 |
| C-C | O=Cc1n[c]cs1 + O=[C]O | 4.633 |
| C-C | [CH]=O + O=C(O)c1cs[c]n1 | 4.235 |
| C-H | O=[C]c1nc(C(=O)O)cs1 + [H] | 4.028 |